Reaction energies (computed, isolated molecules, 298.15 K, ±0.6 kcal/mol)

{"reaction": "O=[N+]([O-])c1ccno1 + 3 hydrogen ([H][H]) → Nc1ccno1 + 2 water (O)", "type": "reduction of the nitro group with hydrogen", "delta_h_kcal_per_mol": -121.6}
{"reaction": "O=[N+]([O-])c1ccno1 + nitric acid (O[N+](=O)[O-]) → O=[N+]([O-])c1cc([N+](=O)[O-])on1 + water (O)", "type": "nitration of the aromatic ring with nitric acid", "delta_h_kcal_per_mol": -18.2}
{"reaction": "O=[N+]([O-])c1ccno1 + nitric acid (O[N+](=O)[O-]) → O=[N+]([O-])c1cnoc1[N+](=O)[O-] + water (O)", "type": "nitration of the aromatic ring with nitric acid", "delta_h_kcal_per_mol": -14.6}
{"reaction": "O=[N+]([O-])c1ccno1 + chlorine (ClCl) → O=[N+]([O-])c1oncc1Cl + hydrogen chloride (Cl)", "type": "chlorination of the aromatic ring", "delta_h_kcal_per_mol": -21.5}
{"reaction": "O=[N+]([O-])c1ccno1 + chlorine (ClCl) → O=[N+]([O-])c1cc(Cl)no1 + hydrogen chloride (Cl)", "type": "chlorination of the aromatic ring", "delta_h_kcal_per_mol": -25.0}